**Calculated enthalpies of homolysis (gas phase, 298.15 K, some bonds left out, from a machine-learned potential, ±0.6 kcal/mol)**

CS(=O)(=O)CC(N)C(=O)NCC(N)=O

bond	radicals formed	enthalpy of homolysis (kcal/mol)
C-S	methyl radical, [CH3] + NC(=O)CNC(=O)C(N)C[S](=O)=O	74.3
C-S	C[S](=O)=O + [CH2]C(N)C(=O)NCC(N)=O	76.7
C-C	[CH2]NC(=O)C(N)CS(C)(=O)=O + N[C]=O	83.8
C-C	CS(=O)(=O)C[CH]N + NC(=O)CN[C]=O	84.1
C-C	[CH2]S(C)(=O)=O + N[CH]C(=O)NCC(N)=O	84.8
C-N	CS(=O)(=O)C[CH]C(=O)NCC(N)=O + amino radical, [NH2]	87.2
C-H	CS(=O)(=O)C[C](N)C(=O)NCC(N)=O + hydrogen atom, [H]	88.0
C-H	CS(=O)(=O)CC(N)C(=O)N[CH]C(N)=O + hydrogen atom, [H]	91.5
C-H	CS(=O)(=O)[CH]C(N)C(=O)NCC(N)=O + hydrogen atom, [H]	100.8
C-N	CS(=O)(=O)CC(N)C([NH])=O + [CH2]C(N)=O	101.1
C-N	CS(=O)(=O)CC(N)[C]=O + [NH]CC(N)=O	103.2
N-H	CS(=O)(=O)CC([NH])C(=O)NCC(N)=O + hydrogen atom, [H]	103.4
C-N	CS(=O)(=O)CC(N)C(=O)NC[C]=O + amino radical, [NH2]	104.3
C-H	[CH2]S(=O)(=O)CC(N)C(=O)NCC(N)=O + hydrogen atom, [H]	104.7
N-H	CS(=O)(=O)CC(N)C(=O)[N]CC(N)=O + hydrogen atom, [H]	115.4
N-H	CS(=O)(=O)CC(N)C(=O)NCC([NH])=O + hydrogen atom, [H]	115.5

NC(=O)c1ccc(-c2ccccc2)o1

bond	radicals formed	enthalpy of homolysis (kcal/mol)
C-N	amino radical, [NH2] + O=[C]c1ccc(-c2ccccc2)o1	99.9
C-C	N[C]=O + [c]1ccc(-c2ccccc2)o1	110.3
C-H	NC(=O)c1ccc(-c2c[c]ccc2)o1 + hydrogen atom, [H]	112.8
C-H	NC(=O)c1ccc(-c2[c]cccc2)o1 + hydrogen atom, [H]	112.9
C-H	NC(=O)c1ccc(-c2cc[c]cc2)o1 + hydrogen atom, [H]	113.2
C-H	NC(=O)c1c[c]c(-c2ccccc2)o1 + hydrogen atom, [H]	119.8
C-H	NC(=O)c1[c]cc(-c2ccccc2)o1 + hydrogen atom, [H]	121.3
C-C	NC(=O)c1cc[c]o1 + phenyl radical, [c]1ccccc1	127.6